Calculated geometry and vibrations (gas phase, Å, at the energy minimum):

C=CCCC(=O)/N=C/C(F)F, C7H9F2NO

20
C=CCCC(=O)/N=C/C(F)F
C 1.7120 0.7167 -1.2653
C 0.5120 0.6358 -1.8391
C -0.7518 1.1644 -1.2341
C -1.7988 0.0596 -1.0516
C -1.3199 -1.0432 -0.1457
O -1.3737 -2.2190 -0.4039
N -0.8521 -0.5747 1.1157
C 0.3168 -0.9254 1.4535
C 0.8566 -0.4702 2.7757
F 1.8839 0.3920 2.5540
F 1.3617 -1.5313 3.4466
H 1.8455 1.1986 -0.3049
H 2.5920 0.3137 -1.7451
H 0.4161 0.1423 -2.8009
H -0.5348 1.6372 -0.2759
H -1.1809 1.9302 -1.8826
H -2.7041 0.4790 -0.6094
H -2.0603 -0.3967 -2.0043
H 0.9761 -1.5315 0.8313
H 0.1039 0.0223 3.3860

Frequencies (harmonic, cm-1): 31, 41, 82, 92, 108, 122, 158, 233, 304, 347, 396, 425, 444, 482, 594, 622, 654, 699, 834, 865, 937, 950, 978, 987, 1022, 1047, 1090, 1105, 1135, 1173, 1218, 1234, 1262, 1324, 1332, 1356, 1368, 1381, 1418, 1461, 1471, 1494, 1693, 1729, 1781, 3046, 3059, 3094, 3098, 3125, 3135, 3140, 3149, 3237
Zero-point energy: 4.188 eV
Entropy at 298.15 K (vibrations below 60 cm^-1 counted as 60): 451.8 J/(mol K)
Rotational constants (GHz): 1.517, 0.690, 0.543

C=CCCC(=O)/N=C\C(F)F, C7H9F2NO

20
C=CCCC(=O)/N=C\C(F)F
C 2.1486 0.2563 -0.2395
C 1.5230 0.4307 0.9236
C 0.7174 -0.6245 1.6162
C -0.7197 -0.1627 1.8759
C -1.4738 0.1459 0.6095
O -2.0937 1.1644 0.4156
N -1.5021 -0.9343 -0.3086
C -1.1982 -0.7629 -1.5263
C -0.6981 0.5074 -2.1707
F 0.4021 0.1906 -2.9044
F -1.6426 0.9410 -3.0380
H 2.1155 -0.6929 -0.7583
H 2.7123 1.0529 -0.7028
H 1.5746 1.3975 1.4146
H 0.7152 -1.5399 1.0234
H 1.1718 -0.8642 2.5793
H -0.7385 0.7359 2.4894
H -1.2695 -0.9484 2.3966
H -1.2963 -1.5991 -2.2147
H -0.4477 1.3061 -1.4806

Frequencies (harmonic, cm-1): 32, 60, 68, 93, 120, 146, 157, 249, 327, 389, 396, 428, 455, 474, 588, 650, 678, 717, 793, 868, 924, 950, 954, 987, 1022, 1050, 1091, 1104, 1124, 1147, 1219, 1234, 1258, 1323, 1354, 1358, 1366, 1371, 1430, 1460, 1472, 1493, 1695, 1733, 1765, 3044, 3060, 3092, 3125, 3129, 3141, 3149, 3162, 3239
Zero-point energy: 4.198 eV
Entropy at 298.15 K (vibrations below 60 cm^-1 counted as 60): 447.5 J/(mol K)
Rotational constants (GHz): 1.468, 0.860, 0.642

C=CCCC(=O)/N=C/CC(C)=O, C9H13NO2

25
C=CCCC(=O)/N=C/CC(C)=O
C -0.5225 2.5431 0.0111
C 0.2153 3.1712 0.9260
C 1.4989 2.6788 1.5272
C 1.9118 1.2891 1.0742
C 1.0116 0.2172 1.6415
O 0.5238 0.2620 2.7448
N 0.8631 -0.9047 0.7916
C -0.3262 -1.2356 0.4920
C -0.5970 -2.4056 -0.3913
C -1.2673 -1.9815 -1.6874
C -1.5531 -3.0766 -2.6782
O -1.5432 -0.8222 -1.9009
H -1.4365 2.9848 -0.3576
H -0.2528 1.5819 -0.4067
H -0.1250 4.1345 1.2894
H 2.2949 3.3881 1.2895
H 1.4006 2.6801 2.6143
H 2.9192 1.0604 1.4291
H 1.9368 1.2040 -0.0115
H -1.1827 -0.6620 0.8497
H -1.2566 -3.1176 0.1134
H 0.3344 -2.9261 -0.6154
H -2.0444 -2.6634 -3.5528
H -2.1825 -3.8404 -2.2218
H -0.6204 -3.5595 -2.9701

Frequencies (harmonic, cm-1): 21, 28, 33, 72, 96, 99, 115, 145, 193, 251, 269, 311, 318, 414, 454, 487, 547, 567, 578, 635, 676, 803, 824, 857, 883, 942, 956, 967, 970, 1007, 1026, 1033, 1051, 1105, 1123, 1164, 1191, 1226, 1235, 1258, 1328, 1344, 1377, 1398, 1402, 1414, 1448, 1455, 1474, 1475, 1482, 1486, 1693, 1716, 1771, 1774, 3038, 3039, 3047, 3053, 3078, 3081, 3102, 3105, 3118, 3148, 3157, 3168, 3237
Zero-point energy: 5.600 eV
Entropy at 298.15 K (vibrations below 60 cm^-1 counted as 60): 493.2 J/(mol K)
Rotational constants (GHz): 1.677, 0.463, 0.394

C=CCCC(=O)/N=C/CCO, C8H13NO2

24
C=CCCC(=O)/N=C/CCO
C 2.2664 -0.2008 -1.8478
C 1.6937 -1.2753 -1.3042
C 1.5007 -1.5281 0.1614
C 1.9154 -0.3787 1.0725
C 1.1167 0.8819 0.8543
O 1.5991 1.9880 0.8071
N -0.2828 0.6653 0.7839
C -0.8841 1.1588 -0.2252
C -2.3598 1.0342 -0.4091
C -3.0765 0.4133 0.7775
O -2.6595 -0.9159 1.0200
H 2.6570 0.6139 -1.2534
H 2.3649 -0.1146 -2.9202
H 1.3291 -2.0574 -1.9611
H 0.4511 -1.7752 0.3381
H 2.0640 -2.4212 0.4419
H 1.7590 -0.6745 2.1121
H 2.9670 -0.1259 0.9536
H -0.3196 1.6803 -1.0018
H -2.5378 0.4390 -1.3092
H -2.7605 2.0307 -0.6164
H -2.9220 1.0357 1.6632
H -4.1451 0.3722 0.5781
H -1.7364 -0.8458 1.2847

Frequencies (harmonic, cm-1): 34, 44, 78, 112, 138, 148, 156, 230, 246, 264, 314, 378, 434, 535, 552, 566, 582, 627, 677, 831, 847, 856, 893, 943, 950, 976, 991, 1017, 1030, 1034, 1089, 1106, 1119, 1176, 1223, 1249, 1256, 1272, 1333, 1362, 1391, 1396, 1400, 1413, 1439, 1456, 1459, 1478, 1481, 1512, 1692, 1700, 1769, 3026, 3029, 3035, 3055, 3067, 3068, 3070, 3110, 3122, 3147, 3156, 3240, 3779
Zero-point energy: 5.527 eV
Entropy at 298.15 K (vibrations below 60 cm^-1 counted as 60): 456.6 J/(mol K)
Rotational constants (GHz): 1.571, 0.673, 0.617

C=CCCC(=O)/N=C/CF, C7H10FNO

20
C=CCCC(=O)/N=C/CF
C -0.7668 -0.9295 -2.0027
C 0.5208 -0.6327 -1.8244
C 1.0662 0.6762 -1.3352
C 0.0123 1.6905 -0.9079
C -0.8253 1.2357 0.2612
O -2.0199 1.3926 0.3400
N -0.0727 0.6852 1.3269
C -0.3699 -0.4909 1.6979
C 0.2907 -1.0995 2.8912
F 0.4832 -2.4512 2.6703
H -1.0603 -1.9041 -2.3647
H -1.5607 -0.2226 -1.8034
H 1.2631 -1.3902 -2.0494
H 1.7435 0.4866 -0.4992
H 1.6829 1.1181 -2.1213
H 0.5096 2.6113 -0.5963
H -0.6684 1.9380 -1.7199
H -1.1253 -1.0946 1.1907
H 1.2513 -0.6276 3.0815
H -0.3542 -0.9912 3.7647

Frequencies (harmonic, cm-1): 31, 42, 99, 114, 121, 152, 189, 254, 295, 369, 404, 473, 550, 583, 597, 685, 832, 860, 879, 945, 952, 988, 1030, 1034, 1052, 1083, 1115, 1146, 1176, 1251, 1259, 1268, 1333, 1357, 1366, 1398, 1417, 1459, 1478, 1482, 1502, 1693, 1722, 1769, 3036, 3057, 3058, 3070, 3079, 3123, 3135, 3148, 3158, 3240
Zero-point energy: 4.396 eV
Entropy at 298.15 K (vibrations below 60 cm^-1 counted as 60): 434.3 J/(mol K)
Rotational constants (GHz): 1.726, 0.829, 0.688

C=CCCC(=O)/N=C/F, C6H8FNO

17
C=CCCC(=O)/N=C/F
C -1.0776 -1.8624 0.0578
C -0.0911 -1.3578 0.7980
C -0.1122 0.0061 1.4149
C 1.0732 0.8587 0.9487
C 1.0926 1.0407 -0.5445
O 2.0497 0.8243 -1.2453
N -0.1248 1.5619 -1.0626
C -0.6047 0.9394 -2.0341
F -1.7130 1.3705 -2.6168
H -1.0118 -2.8527 -0.3689
H -1.9839 -1.2989 -0.1258
H 0.8031 -1.9505 0.9633
H -0.0599 -0.0776 2.5019
H -1.0487 0.5081 1.1717
H 2.0211 0.4070 1.2338
H 1.0107 1.8498 1.4010
H -0.2228 0.0335 -2.4931

Frequencies (harmonic, cm-1): 42, 73, 93, 113, 189, 215, 252, 336, 407, 437, 542, 604, 654, 699, 864, 880, 944, 952, 983, 989, 1023, 1048, 1086, 1179, 1228, 1240, 1276, 1324, 1357, 1366, 1386, 1459, 1472, 1494, 1693, 1729, 1782, 3046, 3060, 3096, 3126, 3138, 3148, 3169, 3235
Zero-point energy: 3.622 eV
Entropy at 298.15 K (vibrations below 60 cm^-1 counted as 60): 406.1 J/(mol K)
Rotational constants (GHz): 1.910, 1.284, 0.937